One bond to hydrogen stretched or pressed: calculated positions (Å) and forces (eV/Å, ±0.009); atoms in the order of the SMILES, hydrogens last

molecule	bond	relaxed length (Å)	length (Å)	force on H, away from its neighbour (eV/Å)	energy above the relaxed shape (eV)
CC(=O)/C=C/C=C/C=C\Cc1ccccc1	C12–H28	1.084	1.192	-2.764	0.166
C[S@](=O)[C@@H]1CC[C@@H](OC(F)(F)F)CC1	C1–H17	1.087	1.196	-2.722	0.166

**CC(=O)/C=C/C=C/C=C\Cc1ccccc1**

32
positions, forces
C -3.049 -3.980 -2.439 0.039 0.005 -0.027
C -2.488 -4.799 -1.302 -0.017 -0.053 -0.006
O -2.619 -6.011 -1.277 0.005 0.036 0.000
C -1.775 -4.118 -0.208 -0.004 0.055 -0.008
C -1.572 -2.788 -0.144 0.019 -0.023 0.032
C -0.876 -2.135 0.938 0.004 -0.002 0.004
C -0.668 -0.802 0.981 -0.021 -0.037 -0.030
C 0.031 -0.145 2.063 0.011 0.029 0.017
C 0.294 1.171 2.151 0.019 0.010 0.027
C -0.062 2.226 1.149 -0.023 0.018 0.004
C 1.165 2.780 0.459 -0.061 -0.133 0.013
C 2.026 1.925 -0.230 -0.468 -2.484 -0.068
C 3.149 2.422 -0.878 0.013 -0.152 -0.024
C 3.432 3.784 -0.839 -0.023 0.045 0.022
C 2.584 4.643 -0.151 -0.010 -0.006 -0.003
C 1.456 4.140 0.493 0.057 0.004 -0.024
H -2.249 -3.457 -2.963 -0.020 -0.012 0.014
H -3.747 -3.231 -2.067 -0.018 0.015 0.006
H -3.560 -4.645 -3.128 0.005 -0.002 0.005
H -1.410 -4.771 0.574 0.004 -0.016 0.014
H -1.942 -2.149 -0.937 -0.008 0.007 -0.016
H -0.509 -2.760 1.747 -0.005 0.005 -0.011
H -1.039 -0.200 0.160 0.003 0.003 0.006
H 0.376 -0.788 2.864 -0.006 -0.007 -0.002
H 0.852 1.519 3.014 -0.012 -0.009 -0.022
H -0.579 3.044 1.655 0.010 -0.011 -0.001
H -0.753 1.834 0.402 0.008 0.000 0.002
H 1.796 0.756 -0.253 0.527 2.713 0.061
H 3.807 1.747 -1.409 -0.011 0.021 0.005
H 4.309 4.172 -1.339 -0.003 -0.015 -0.001
H 2.798 5.702 -0.114 -0.002 -0.008 0.001
H 0.797 4.812 1.026 -0.015 0.006 0.009

**C[S@](=O)[C@@H]1CC[C@@H](OC(F)(F)F)CC1**

27
positions, forces
C 2.549 2.863 0.873 2.264 0.997 -0.047
S 2.788 1.116 0.536 0.090 0.043 -0.020
O 3.113 1.002 -0.908 -0.010 -0.010 0.019
C 1.061 0.560 0.728 -0.008 0.004 0.013
C 1.090 -0.960 0.577 -0.019 0.017 -0.044
C -0.314 -1.555 0.644 0.005 -0.012 0.009
C -1.198 -0.922 -0.409 -0.025 0.014 0.021
O -2.551 -1.426 -0.271 0.006 -0.017 -0.010
C -2.928 -2.320 -1.186 -0.018 0.002 0.011
F -2.128 -3.396 -1.224 -0.004 0.007 0.002
F -4.153 -2.724 -0.900 0.019 0.003 -0.003
F -2.934 -1.816 -2.428 -0.002 0.002 0.005
C -1.264 0.581 -0.244 0.013 0.014 -0.037
C 0.133 1.197 -0.298 -0.002 0.003 -0.025
H 1.915 3.300 0.107 0.072 0.056 -0.033
H 2.119 2.989 1.867 0.075 0.036 0.002
H 3.634 3.365 0.833 -2.472 -1.136 0.088
H 0.773 0.832 1.750 -0.002 -0.003 -0.004
H 1.547 -1.198 -0.388 -0.007 0.001 0.011
H 1.720 -1.402 1.348 0.022 -0.008 0.025
H -0.761 -1.367 1.623 -0.001 0.004 0.005
H -0.276 -2.634 0.501 0.001 -0.001 -0.003
H -0.832 -1.169 -1.407 0.010 -0.002 -0.018
H -1.895 1.008 -1.023 0.008 -0.012 0.013
H -1.737 0.797 0.716 -0.012 -0.005 0.016
H 0.050 2.271 -0.137 -0.001 -0.002 0.003
H 0.575 1.051 -1.287 -0.006 0.004 0.002